## Computed conformers (isolated molecules, atoms numbered as in the SMILES, hydrogens last, ±0.4 kJ/mol)

### C=CCCNC(=O)[C@@H](C)N

conformer: shape | ΔE (kJ/mol)
- 1: C1-C2-C3-C4 120°; C2-C3-C4-N5 -58°; C3-C4-N5-C6 97°; C4-N5-C6-O7 9°; N5-C6-C8-C9 -98°; hydrogen bond N5-H···N10 2.15 Å | 0.0
- 2: C1-C2-C3-C4 -111°; C2-C3-C4-N5 62°; C3-C4-N5-C6 77°; C4-N5-C6-O7 8°; N5-C6-C8-C9 -139° | 1.0
- 3: C1-C2-C3-C4 114°; C2-C3-C4-N5 179°; C3-C4-N5-C6 81°; C4-N5-C6-O7 0°; N5-C6-C8-C9 -101° | 2.3
- 4: C1-C2-C3-C4 119°; C2-C3-C4-N5 62°; C3-C4-N5-C6 79°; C4-N5-C6-O7 4°; N5-C6-C8-C9 -141° | 2.8
- 5: C1-C2-C3-C4 -114°; C2-C3-C4-N5 63°; C3-C4-N5-C6 79°; C4-N5-C6-O7 10°; N5-C6-C8-C9 92° | 6.0

### CN(/C=C\Cl)CN

- 1: C1-N2-C3-C4 -158°; C1-N2-C6-N7 76°; N2-C6-N7-H15 -56° | 0.0
- 2: C1-N2-C3-C4 10°; C1-N2-C6-N7 69°; N2-C6-N7-H15 58° | 2.2
- 3: C1-N2-C3-C4 -153°; C1-N2-C6-N7 68°; N2-C6-N7-H15 -156° | 2.2
- 4: C1-N2-C3-C4 173°; C1-N2-C6-N7 111°; N2-C6-N7-H15 66° | 6.5
- 5: C1-N2-C3-C4 12°; C1-N2-C6-N7 63°; N2-C6-N7-H15 73° | 7.9

16
CN(/C=C\Cl)CN conformer 1, 0.0 kJ/mol
C -1.742 0.542 0.024
N -0.342 0.443 0.397
C 0.522 1.150 -0.409
C 1.835 1.054 -0.667
Cl 2.953 -0.123 -0.063
C 0.039 -0.849 0.963
N 0.188 -1.961 0.052
H -2.358 0.217 0.861
H -1.990 1.577 -0.199
H -1.996 -0.066 -0.852
H 0.045 1.981 -0.915
H 2.301 1.782 -1.307
H 0.972 -0.722 1.501
H -0.735 -1.099 1.686
H -0.650 -2.121 -0.490
H 0.957 -1.804 -0.584

16
CN(/C=C\Cl)CN conformer 2, 2.2 kJ/mol
C -0.845 -1.095 -0.614
N 0.127 -0.018 -0.584
C 1.273 -0.124 0.173
C 1.850 -1.133 0.844
Cl 1.271 -2.754 1.044
C -0.446 1.320 -0.644
N -1.201 1.778 0.505
H -1.613 -0.832 -1.340
H -0.373 -2.018 -0.931
H -1.321 -1.268 0.355
H 1.845 0.796 0.196
H 2.808 -0.973 1.309
H -1.103 1.354 -1.511
H 0.372 2.018 -0.813
H -0.634 1.753 1.342
H -2.010 1.195 0.668

16
CN(/C=C\Cl)CN conformer 3, 2.2 kJ/mol
C -1.419 0.056 1.200
N -0.696 -0.090 -0.053
C -0.183 -1.342 -0.297
C 0.859 -1.798 -1.009
Cl 2.063 -0.873 -1.848
C 0.004 1.102 -0.478
N 1.125 1.428 0.393
H -2.031 -0.827 1.368
H -0.747 0.194 2.049
H -2.077 0.921 1.131
H -0.772 -2.131 0.156
H 1.010 -2.859 -1.106
H 0.283 0.966 -1.522
H -0.711 1.922 -0.423
H 1.343 2.413 0.336
H 1.950 0.918 0.103

16
CN(/C=C\Cl)CN conformer 4, 6.5 kJ/mol
C -1.325 0.544 1.243
N -0.367 0.149 0.229
C -0.674 0.430 -1.075
C 0.016 0.315 -2.222
Cl 1.636 -0.269 -2.421
C 1.003 -0.064 0.692
N 1.486 -1.424 0.676
H -1.278 -0.147 2.083
H -1.140 1.556 1.619
H -2.332 0.505 0.836
H -1.689 0.780 -1.214
H -0.459 0.568 -3.153
H 1.039 0.299 1.718
H 1.683 0.545 0.102
H 1.556 -1.754 -0.277
H 0.846 -2.034 1.167

### N#CC[C@@H](CN)c1ccccc1

- 1: C2-C3-C4-C5 66°; C3-C4-C5-N6 62°; C4-C5-N6-H18 -165°; C3-C4-C7-C8 -39° | 0.0
- 2: C2-C3-C4-C5 -60°; C3-C4-C5-N6 -60°; C4-C5-N6-H18 165°; C3-C4-C7-C8 -77° | 1.8
- 3: C2-C3-C4-C5 -58°; C3-C4-C5-N6 -172°; C4-C5-N6-H18 178°; C3-C4-C7-C8 -74° | 3.6
- 4: C2-C3-C4-C5 62°; C3-C4-C5-N6 -178°; C4-C5-N6-H18 -54°; C3-C4-C7-C8 115° | 3.9
- 5: C2-C3-C4-C5 172°; C3-C4-C5-N6 -180°; C4-C5-N6-H18 61°; C3-C4-C7-C8 -70° | 4.9

### NNc1nnc2ccccc2c1Cl

- 1: H14-N1-N2-C3 -31°; N1-N2-C3-N4 -15° | 0.0
- 2: H14-N1-N2-C3 29°; N1-N2-C3-N4 -129° | 13.3

### CN[C@@]12CCCCO[C@@]1(B(O)O)CS[C@@H](C)C2

- 1: C1-N2-C3-C4 -41°; O8-C9-B10-O11 -132°; C9-B10-O11-H30 -177°; C9-B10-O12-H31 0°; N2 on C3 axial; C4 on C3 equatorial; O8 on C9 equatorial; B10 on C9 axial; C16 on C15 axial | 0.0
- 2: C1-N2-C3-C4 -49°; O8-C9-B10-O11 -132°; C9-B10-O11-H30 -178°; C9-B10-O12-H31 -2°; N2 on C3 axial; C4 on C3 equatorial; O8 on C9 equatorial; B10 on C9 axial; C16 on C15 axial | 3.6
- 3: C1-N2-C3-C4 -41°; O8-C9-B10-O11 -127°; C9-B10-O11-H30 -175°; C9-B10-O12-H31 177°; N2 on C3 axial; C4 on C3 equatorial; O8 on C9 equatorial; B10 on C9 axial; C16 on C15 axial | 13.2
- 4: C1-N2-C3-C4 -51°; O8-C9-B10-O11 52°; C9-B10-O11-H30 176°; C9-B10-O12-H31 -175°; N2 on C3 axial; C4 on C3 equatorial; O8 on C9 equatorial; B10 on C9 axial; C16 on C15 axial | 19.2

### CN[C@@]12CCCCO[C@]1(B(O)O)CS[C@H](C)C2

- 1: C1-N2-C3-C4 63°; O8-C9-B10-O11 -28°; C9-B10-O11-H30 5°; C9-B10-O12-H31 176°; hydrogen bond N2-H···O12 2.03 Å; hydrogen bond O11-H···O8 2.16 Å | 0.0
- 2: C1-N2-C3-C4 57°; O8-C9-B10-O11 -39°; C9-B10-O11-H30 4°; C9-B10-O12-H31 -10°; hydrogen bond O12-H···N2 1.87 Å | 1.8
- 3: C1-N2-C3-C4 63°; O8-C9-B10-O11 145°; C9-B10-O11-H30 174°; C9-B10-O12-H31 -176°; hydrogen bond N2-H···O11 1.97 Å | 27.4
- 4: C1-N2-C3-C4 58°; O8-C9-B10-O11 47°; C9-B10-O11-H30 -178°; C9-B10-O12-H31 177° | 32.8